## Calculated electron affinities of radicals (gas phase, 298.15 K, ±2 kJ/mol)

radical: anion, electron affinity (kJ/mol)
[CH2]C(=O)Nc1ncccc1Br: [CH2-]C(=O)Nc1ncccc1Br, 194
CC(=O)[N]c1ncccc1Br: CC(=O)[N-]c1ncccc1Br, 279
[CH2]C(=O)Nc1ncccc1C#N: [CH2-]C(=O)Nc1ncccc1C#N, 215
CC(=O)[N]c1ncccc1C#N: CC(=O)[N-]c1ncccc1C#N, 310
[CH2]C(=O)Nc1ncccc1C(C)=O: [CH2-]C(=O)Nc1ncccc1C(C)=O, 220
CC(=O)[N]c1ncccc1C(C)=O: CC(=O)[N-]c1ncccc1C(C)=O, 315
[CH2]C(=O)c1cccnc1NC(C)=O: [CH2-]C(=O)c1cccnc1NC(C)=O, 263
[CH2]C(=O)Nc1ncccc1C(C)C: [CH2-]C(=O)Nc1ncccc1C(C)C, 196
CC(=O)[N]c1ncccc1C(C)C: CC(=O)[N-]c1ncccc1C(C)C, 264
[CH2]C(=O)Nc1ncccc1C(N)=O: [CH2-]C(=O)Nc1ncccc1C(N)=O, 227
CC(=O)[N]c1ncccc1C(N)=O: CC(=O)[N-]c1ncccc1C(N)=O, 316
CC(=O)Nc1ncccc1C([NH])=O: CC(=O)Nc1ncccc1C([NH-])=O, 361
[CH2]C(=O)Nc1ncccc1CN: [CH2-]C(=O)Nc1ncccc1CN, 202
CC(=O)[N]c1ncccc1CN: CC(=O)[N-]c1ncccc1CN, 278
[CH2]C(=O)Nc1ncccc1CO: [CH2-]C(=O)Nc1ncccc1CO, 228
CC(=O)[N]c1ncccc1CO: CC(=O)[N-]c1ncccc1CO, 317
[CH2]C(=O)Nc1ncccc1Cc1ccccc1: [CH2-]C(=O)Nc1ncccc1Cc1ccccc1, 203
CC(=O)[N]c1ncccc1Cc1ccccc1: CC(=O)[N-]c1ncccc1Cc1ccccc1, 271
[CH2]C(=O)Nc1ncccc1Cl: [CH2-]C(=O)Nc1ncccc1Cl, 193
CC(=O)[N]c1ncccc1Cl: CC(=O)[N-]c1ncccc1Cl, 277
[CH2]C(=O)Nc1ncccc1O: [CH2-]C(=O)Nc1ncccc1O, 248
CC(=O)[N]c1ncccc1O: CC(=O)[N-]c1ncccc1O, 293
CC(=O)Nc1ncccc1[O]: CC(=O)Nc1ncccc1[O-], 268
[CH2]C(=O)Oc1cccnc1C: [CH2-]C(=O)Oc1cccnc1C, 218
[CH2]C(=O)Oc1cccnc1C(C)C: [CH2-]C(=O)Oc1cccnc1C(C)C, 230